# Proton affinities (computed, isolated molecules, 298.15 K, from a machine-learned potential, ±0.6 kcal/mol)

## O=C=C(Cc1ccc(Cl)cc1)c1ccc(Cl)cc1

ion formed: atom | proton affinity (kcal/mol)
- [OH+]=C=C(Cc1ccc(Cl)cc1)c1ccc(Cl)cc1: O | 169.0

## N#CCC=CC(=O)CC(=O)O

- N#CCC=CC(=[OH+])CC(=O)O: O | 206.4
- N#CCC=CC(=O)CC(O)=[OH+]: O | 202.8

## CSC1C=CCCC1C(F)F

- C[SH+]C1C=CCCC1C(F)F: S | 204.1

## O=C(O)OB(O)n1cnc2ccccc21

- O=C(O)OB(O)n1c[nH+]c2ccccc21: N | 228.8
- OB(OC(O)=[OH+])n1cnc2ccccc21: O | 188.2
- O=C([OH2+])OB(O)n1cnc2ccccc21: O | 155.8

## CC(C)(C)C(NC(F)(F)F)C(=O)O

- CC(C)(C)C([NH2+]C(F)(F)F)C(=O)O: N | 200.9
- CC(C)(C)C(NC(F)(F)F)C(O)=[OH+]: O | 195.7

## C=CCC(OC(C)=O)c1ccc(N)cc1

- C=CCC(OC(C)=O)c1ccc([NH3+])cc1: N | 212.4
- C=CCC(OC(C)=[OH+])c1ccc(N)cc1: O | 210.4